Computed bond lengths and angles (gas phase, atoms numbered as in the SMILES, hydrogens last)

CC(=O)N[C@@H]1CCC[C@@H](S)C[C@@]1(C)F:

bond,length (Å)
C1-C2,1.509
C2=O3,1.218
C2-N4,1.363
N4-C5,1.451
C5-C6,1.527
C6-C7,1.524
C7-C8,1.528
C8-C9,1.527
C9-S10,1.826
C9-C11,1.533
C11-C12,1.526
C12-C13,1.515
C12-F14,1.409
C12-C5,1.540
C1-H15,1.086
C1-H16,1.088
C1-H17,1.088
N4-H18,1.003
C5-H19,1.090
C6-H20,1.089
C6-H21,1.092
C7-H22,1.096
C7-H23,1.091
C8-H24,1.091
C8-H25,1.091
C9-H26,1.092
S10-H27,1.338
C11-H28,1.090
C11-H29,1.093
C13-H30,1.088
C13-H31,1.089
C13-H32,1.088

angle,value (degrees)
C1-C2-O3,122.0
C1-C2-N4,115.3
O3-C2-N4,122.7
C2-N4-C5,122.8
N4-C5-C6,111.9
N4-C5-C12,110.8
C6-C5-C12,114.6
C5-C6-C7,117.2
C6-C7-C8,116.0
C7-C8-C9,112.3
C8-C9-S10,112.3
C8-C9-C11,116.3
S10-C9-C11,104.3
C9-C11-C12,119.5

CC(=O)N[C@@H]1CCC[C@H](S)C[C@@]1(C)F:

bond,length (Å)
C1-C2,1.509
C2=O3,1.217
C2-N4,1.364
N4-C5,1.452
C5-C6,1.526
C6-C7,1.528
C7-C8,1.526
C8-C9,1.529
C9-S10,1.829
C9-C11,1.533
C11-C12,1.527
C12-C13,1.514
C12-F14,1.407
C12-C5,1.541
C1-H15,1.088
C1-H16,1.087
C1-H17,1.088
N4-H18,1.004
C5-H19,1.090
C6-H20,1.090
C6-H21,1.092
C7-H22,1.090
C7-H23,1.095
C8-H24,1.091
C8-H25,1.090
C9-H26,1.088
S10-H27,1.338
C11-H28,1.091
C11-H29,1.093
C13-H30,1.089
C13-H31,1.087
C13-H32,1.089

angle,value (degrees)
C1-C2-O3,122.0
C1-C2-N4,115.3
O3-C2-N4,122.7
C2-N4-C5,122.5
N4-C5-C6,110.3
N4-C5-C12,110.5
C6-C5-C12,115.2
C5-C6-C7,116.7
C6-C7-C8,112.5
C7-C8-C9,115.5
C8-C9-S10,111.7
C8-C9-C11,117.0
S10-C9-C11,103.8
C9-C11-C12,117.4

CC(=O)Oc1cc(N(C)C)[nH]n1:

bond,length (Å)
C1-C2,1.499
C2=O3,1.200
C2-O4,1.356
O4-C5,1.371
C5:C6,1.410
C6:C7,1.385
C7-N8,1.384
N8-C9,1.451
N8-C10,1.451
C7:N11,1.352
N11:N12,1.360
N12:C5,1.316
C1-H13,1.088
C1-H14,1.084
C1-H15,1.088
C6-H16,1.069
C9-H17,1.087
C9-H18,1.097
C9-H19,1.089
C10-H20,1.087
C10-H21,1.087
C10-H22,1.096
N11-H23,1.000

angle,value (degrees)
C1-C2-O3,125.7
C1-C2-O4,109.4
O3-C2-O4,124.9
C2-O4-C5,121.3
O4-C5-C6,131.1
O4-C5-N12,114.9
C6-C5-N12,114.0
C5-C6-C7,103.1
C6-C7-N8,130.5
C6-C7-N11,106.7
N8-C7-N11,122.8
C7-N8-C9,115.7
C7-N8-C10,113.8
C9-N8-C10,114.0